**Conformers (computed, gas phase, atoms numbered as in the SMILES, hydrogens last, from a machine-learned potential, ±0.004 eV)**

**CO[C@H](CC#Cc1nnc2cccc(C#N)c2n1)c1csnn1**

conformer: shape | energy above the lowest (eV)
1: C1-O2-C3-C4 -167°; O2-C3-C4-C5 -66°; O2-C3-C19-C20 33° | 0.000
2: C1-O2-C3-C4 -176°; O2-C3-C4-C5 178°; O2-C3-C19-C20 -133° | 0.051
3: C1-O2-C3-C4 -68°; O2-C3-C4-C5 -59°; O2-C3-C19-C20 20° | 0.052
4: C1-O2-C3-C4 -168°; O2-C3-C4-C5 -64°; O2-C3-C19-C20 41° | 0.052
5: C1-O2-C3-C4 -155°; O2-C3-C4-C5 66°; O2-C3-C19-C20 16° | 0.124

**C=CO[C@H](/C=C/c1ccc(F)cc1)CCO**

1: C1-C2-O3-C4 175°; C2-O3-C4-C5 -68°; O3-C4-C5-C6 122°; C5-C6-C7-C8 -2°; O3-C4-C14-C15 -57° | 0.000
2: C1-C2-O3-C4 172°; C2-O3-C4-C5 -75°; O3-C4-C5-C6 -8°; C5-C6-C7-C8 173°; O3-C4-C14-C15 -59° | 0.008
3: C1-C2-O3-C4 171°; C2-O3-C4-C5 -76°; O3-C4-C5-C6 -7°; C5-C6-C7-C8 19°; O3-C4-C14-C15 -59° | 0.009
4: C1-C2-O3-C4 0°; C2-O3-C4-C5 -77°; O3-C4-C5-C6 135°; C5-C6-C7-C8 10°; O3-C4-C14-C15 -52° | 0.011
5: C1-C2-O3-C4 7°; C2-O3-C4-C5 -82°; O3-C4-C5-C6 -6°; C5-C6-C7-C8 15°; O3-C4-C14-C15 -56° | 0.015